**Isomers (calculated, isolated molecules, 298.15 K, ±0.3 kcal/mol)**

C19H27N3:

isomer: ΔH relative to the lowest isomer listed (kcal/mol)
C(=C/[C@H]1[C@H]2CCCCC[C@@H]2[C@@H]2CCNC[C@@H]12)/c1ccncn1: 7.6
C(=C/[C@@H]1[C@@H]2CCCCC[C@@H]2[C@@H]2CCNC[C@@H]12)/c1ccncn1: 4.3
C(=C/[C@@H]1[C@H]2CCCCC[C@@H]2[C@@H]2CCNC[C@@H]12)/c1ccncn1: 0.2
C(=C/[C@@H]1[C@@H]2CCCCC[C@@H]2[C@H]2CCNC[C@@H]12)/c1ccncn1: 0.0

C11H22N2O5S2:

CN[C@@H]1CCC[C@H]2OC[C@@H](S(C)(=O)=O)[C@]12CS(N)(=O)=O: 9.7
CN[C@@H]1CCC[C@@H]2OC[C@@H](S(C)(=O)=O)[C@]21CS(N)(=O)=O: 3.1
CN[C@@H]1CCC[C@@H]2OC[C@H](S(C)(=O)=O)[C@@]21CS(N)(=O)=O: 2.2
CN[C@@H]1CCC[C@H]2OC[C@@H](S(C)(=O)=O)[C@@]12CS(N)(=O)=O: 0.0